Computed vibrations (gas phase, harmonic)

NS(=O)(=O)[C@H]1NC[C@H]2CCC[C@@H]2N1, C7H15N3O2S:

Frequencies (harmonic, cm-1): 60, 72, 100, 122, 201, 212, 242, 272, 313, 320, 353, 416, 441, 457, 515, 523, 530, 569, 602, 629, 708, 735, 773, 810, 823, 855, 875, 913, 929, 954, 984, 1001, 1026, 1051, 1085, 1107, 1123, 1156, 1169, 1194, 1199, 1202, 1206, 1257, 1272, 1280, 1313, 1314, 1326, 1330, 1346, 1372, 1388, 1398, 1425, 1426, 1480, 1494, 1499, 1503, 1507, 1523, 1593, 2979, 3004, 3048, 3051, 3062, 3064, 3072, 3096, 3105, 3114, 3123, 3512, 3530, 3535, 3647
Zero-point energy: 151.3 kcal/mol
Entropy at 298.15 K (vibrations below 60 cm^-1 counted as 60): 453.0 J/(mol K)
Rotational constants (GHz): 1.522, 0.487, 0.444

NS(=O)(=O)[C@H]1NC[C@H]2CCS[C@@H]21, C6H12N2O2S2:

Frequencies (harmonic, cm-1): 44, 81, 99, 130, 178, 206, 242, 278, 310, 321, 395, 440, 462, 467, 492, 527, 555, 595, 639, 681, 724, 812, 845, 871, 920, 936, 953, 972, 975, 1049, 1084, 1090, 1100, 1117, 1131, 1176, 1181, 1191, 1205, 1242, 1283, 1294, 1306, 1316, 1347, 1355, 1372, 1401, 1418, 1443, 1493, 1508, 1524, 1582, 3010, 3034, 3039, 3048, 3057, 3073, 3103, 3106, 3132, 3543, 3593, 3660
Zero-point energy: 122.6 kcal/mol
Entropy at 298.15 K (vibrations below 60 cm^-1 counted as 60): 447.3 J/(mol K)
Rotational constants (GHz): 1.348, 0.549, 0.440

NS(=O)(=O)[C@H]1NC[C@@H]2CCS[C@H]21, C6H12N2O2S2:

Frequencies (harmonic, cm-1): 63, 96, 109, 156, 196, 210, 233, 279, 292, 332, 386, 412, 455, 478, 490, 532, 567, 602, 653, 671, 699, 799, 843, 849, 907, 920, 952, 970, 979, 1054, 1073, 1089, 1104, 1115, 1156, 1160, 1190, 1199, 1212, 1271, 1280, 1290, 1300, 1319, 1340, 1354, 1376, 1396, 1427, 1448, 1492, 1506, 1528, 1574, 3029, 3031, 3045, 3076, 3079, 3084, 3099, 3108, 3137, 3522, 3586, 3645
Zero-point energy: 122.7 kcal/mol
Entropy at 298.15 K (vibrations below 60 cm^-1 counted as 60): 442.4 J/(mol K)
Rotational constants (GHz): 1.236, 0.650, 0.509

NS(=O)(=O)[C@H]1NCC[C@H](F)N1, C4H10FN3O2S:

Frequencies (harmonic, cm-1): 74, 90, 134, 166, 207, 243, 281, 306, 366, 404, 424, 436, 498, 530, 537, 583, 608, 703, 791, 808, 856, 888, 903, 923, 970, 980, 1035, 1083, 1090, 1129, 1157, 1188, 1205, 1225, 1291, 1322, 1334, 1360, 1389, 1396, 1404, 1423, 1477, 1503, 1507, 1516, 1586, 3040, 3058, 3062, 3111, 3113, 3121, 3489, 3539, 3552, 3672
Zero-point energy: 105.9 kcal/mol
Entropy at 298.15 K (vibrations below 60 cm^-1 counted as 60): 420.4 J/(mol K)
Rotational constants (GHz): 1.912, 0.666, 0.593